Conformers, calculated (isolated molecules, atoms numbered as in the SMILES, hydrogens last, ±0.004 eV)

COc1ccc[nH]1

{"conformer": "1", "shape": "C1-O2-C3-C4 -1°", "relative_energy_ev": 0.000}
{"conformer": "2", "shape": "C1-O2-C3-C4 180°", "relative_energy_ev": 0.175}

O=S(=O)(N[C@@H]1CC[C@@H]2CC[C@H]21)c1cc(Cc2cc(S)ccn2)ns1

{"conformer": "1", "shape": "O1-S2-N4-C5 -177°; S2-N4-C5-C6 -163°; O1-S2-C12-C13 51°; C13-C14-C15-C16 74°; C14-C15-C16-C17 98°", "relative_energy_ev": 0.000}
{"conformer": "2", "shape": "O1-S2-N4-C5 165°; S2-N4-C5-C6 174°; O1-S2-C12-C13 152°; C13-C14-C15-C16 53°; C14-C15-C16-C17 64°", "relative_energy_ev": 0.018}
{"conformer": "3", "shape": "O1-S2-N4-C5 53°; S2-N4-C5-C6 -157°; O1-S2-C12-C13 -13°; C13-C14-C15-C16 54°; C14-C15-C16-C17 99°", "relative_energy_ev": 0.081}
{"conformer": "4", "shape": "O1-S2-N4-C5 -163°; S2-N4-C5-C6 74°; O1-S2-C12-C13 137°; C13-C14-C15-C16 74°; C14-C15-C16-C17 80°", "relative_energy_ev": 0.116}
{"conformer": "5", "shape": "O1-S2-N4-C5 -175°; S2-N4-C5-C6 -77°; O1-S2-C12-C13 -159°; C13-C14-C15-C16 60°; C14-C15-C16-C17 99°", "relative_energy_ev": 0.149}

O=S(=O)(N[C@@H]1CC[C@H]2CC[C@H]21)c1cc(Cc2cc(S)ccn2)ns1

{"conformer": "1", "shape": "O1-S2-N4-C5 170°; S2-N4-C5-C6 -100°; O1-S2-C12-C13 165°; C13-C14-C15-C16 61°; C14-C15-C16-C17 90°", "relative_energy_ev": 0.000}
{"conformer": "2", "shape": "O1-S2-N4-C5 -151°; S2-N4-C5-C6 -65°; O1-S2-C12-C13 148°; C13-C14-C15-C16 61°; C14-C15-C16-C17 88°", "relative_energy_ev": 0.029}
{"conformer": "3", "shape": "O1-S2-N4-C5 -16°; S2-N4-C5-C6 -64°; O1-S2-C12-C13 17°; C13-C14-C15-C16 66°; C14-C15-C16-C17 93°", "relative_energy_ev": 0.030}
{"conformer": "4", "shape": "O1-S2-N4-C5 17°; S2-N4-C5-C6 -180°; O1-S2-C12-C13 34°; C13-C14-C15-C16 60°; C14-C15-C16-C17 104°", "relative_energy_ev": 0.084}
{"conformer": "5", "shape": "O1-S2-N4-C5 -171°; S2-N4-C5-C6 -95°; O1-S2-C12-C13 48°; C13-C14-C15-C16 68°; C14-C15-C16-C17 83°", "relative_energy_ev": 0.087}

C[Si](C)(C)[C@@H]1N[C@H]1c1ccncc1

{"conformer": "1", "shape": "C1-Si2-C5-N6 31°; N6-C7-C8-C9 16°", "relative_energy_ev": 0.000}
{"conformer": "2", "shape": "C1-Si2-C5-N6 48°; N6-C7-C8-C9 -144°", "relative_energy_ev": 0.034}
{"conformer": "3", "shape": "C1-Si2-C5-N6 169°; N6-C7-C8-C9 126°", "relative_energy_ev": 0.112}

CC(=O)COC(=O)NCc1ccccc1

{"conformer": "1", "shape": "C1-C2-C4-O5 -3°; C2-C4-O5-C6 -81°; C4-O5-C6-O7 -1°; O5-C6-N8-C9 -166°; C6-N8-C9-C10 80°", "relative_energy_ev": 0.000}
{"conformer": "2", "shape": "C1-C2-C4-O5 9°; C2-C4-O5-C6 76°; C4-O5-C6-O7 -1°; O5-C6-N8-C9 166°; C6-N8-C9-C10 -83°", "relative_energy_ev": 0.000}
{"conformer": "3", "shape": "C1-C2-C4-O5 172°; C2-C4-O5-C6 -72°; C4-O5-C6-O7 -9°; O5-C6-N8-C9 172°; C6-N8-C9-C10 -89°", "relative_energy_ev": 0.028}
{"conformer": "4", "shape": "C1-C2-C4-O5 -169°; C2-C4-O5-C6 69°; C4-O5-C6-O7 10°; O5-C6-N8-C9 172°; C6-N8-C9-C10 162°", "relative_energy_ev": 0.040}
{"conformer": "5", "shape": "C1-C2-C4-O5 -13°; C2-C4-O5-C6 87°; C4-O5-C6-O7 -1°; O5-C6-N8-C9 -174°; C6-N8-C9-C10 -160°", "relative_energy_ev": 0.045}

COC(=O)CC(=O)CCc1ccccc1

{"conformer": "1", "shape": "C1-O2-C3-O4 0°; O2-C3-C5-C6 158°; C3-C5-C6-O7 -101°; C5-C6-C8-C9 -173°; C6-C8-C9-C10 -180°", "relative_energy_ev": 0.000}
{"conformer": "2", "shape": "C1-O2-C3-O4 -1°; O2-C3-C5-C6 45°; C3-C5-C6-O7 -128°; C5-C6-C8-C9 108°; C6-C8-C9-C10 -60°", "relative_energy_ev": 0.010}
{"conformer": "3", "shape": "C1-O2-C3-O4 4°; O2-C3-C5-C6 81°; C3-C5-C6-O7 6°; C5-C6-C8-C9 -174°; C6-C8-C9-C10 -178°", "relative_energy_ev": 0.015}